Relaxed molecules, computed positions (Å). Atoms in the order of the SMILES, hydrogens last

C#CC/C=N\C(=O)CS(C)(=O)=O:

Bonds of each atom but hydrogen, with their lengths:
C1: C2 1.205, H13 1.061
C2: C1 1.205, C3 1.460
C3: C2 1.460, C4 1.506, H14 1.092, H15 1.088
C4: C3 1.506, N5 1.269, H16 1.088
N5: C4 1.269, C6 1.391
C6: N5 1.391, O7 1.210, C8 1.516
O7: C6 1.210
C8: C6 1.516, S9 1.783, H17 1.088, H18 1.087
S9: C8 1.783, C10 1.763, O11 1.436, O12 1.430
C10: S9 1.763, H19 1.085, H20 1.087, H21 1.087
O11: S9 1.436
O12: S9 1.430

Angles: C1–C2–C3 178°, C2–C3–C4 111°, C3–C4–N5 127°, C4–N5–C6 124°, N5–C6–O7 124°, N5–C6–C8 114°, O7–C6–C8 122°, C6–C8–S9 110°, C8–S9–C10 104°, C8–S9–O11 107°, C8–S9–O12 108°, C10–S9–O11 108°, C10–S9–O12 109°, O11–S9–O12 120°

C4=N5 Z: C3 and C6 on the same side

C1: at (-2.031, 3.543, -2.116)
C2: at (-1.355, 2.647, -1.677)
C3: at (-0.518, 1.593, -1.111)
C4: at (0.230, 2.099, 0.094)
N5: at (0.499, 1.454, 1.153)
C6: at (0.060, 0.159, 1.406)
O7: at (-1.091, -0.137, 1.632)
C8: at (1.181, -0.857, 1.506)
S9: at (1.186, -1.921, 0.075)
C10: at (-0.243, -2.931, 0.286)
O11: at (0.979, -1.079, -1.070)
O12: at (2.350, -2.748, 0.157)
H13: at (-2.632, 4.321, -2.514)
H14: at (0.216, 1.261, -1.848)
H15: at (-1.115, 0.722, -0.850)
H16: at (0.588, 3.125, 0.040)
H17: at (2.164, -0.390, 1.504)
H18: at (1.060, -1.477, 2.391)
H19: at (-0.093, -3.572, 1.149)
H20: at (-1.114, -2.293, 0.413)
H21: at (-0.317, -3.522, -0.623)

FC(F)(F)Oc1cccc(/C=C/CCl)c1:

Bonds of each atom but hydrogen, with their lengths:
F1: C2 1.318
C2: F1 1.318, F3 1.334, F4 1.334, O5 1.346
F3: C2 1.334
F4: C2 1.334
O5: C2 1.346, C6 1.391
C6: O5 1.391, C7 1.391, C15 1.382
C7: C6 1.391, C8 1.386, H16 1.079
C8: C7 1.386, C9 1.391, H17 1.080
C9: C8 1.391, C10 1.394, H18 1.081
C10: C9 1.394, C11 1.467, C15 1.401
C11: C10 1.467, C12 1.337, H19 1.085
C12: C11 1.337, C13 1.484, H20 1.083
C13: C12 1.484, Cl14 1.797, H21 1.086, H22 1.086
Cl14: C13 1.797
C15: C6 1.382, C10 1.401, H23 1.078

Angles: F1–C2–F3 108°, F1–C2–F4 108°, F1–C2–O5 107°, F3–C2–F4 107°, F3–C2–O5 113°, F4–C2–O5 113°, C2–O5–C6 121°, O5–C6–C7 114°, O5–C6–C15 125°, C7–C6–C15 122°, C6–C7–C8 119°, C7–C8–C9 120°, C8–C9–C10 121°, C9–C10–C11 119°, C9–C10–C15 119°, C11–C10–C15 122°, C10–C11–C12 126°, C11–C12–C13 123°, C12–C13–Cl14 111°, C6–C15–C10 119°

C11=C12 E: C10 and C13 on opposite sides

F1: at (3.126, 2.235, 2.807)
C2: at (2.203, 1.752, 1.999)
F3: at (2.195, 2.481, 0.882)
F4: at (1.013, 1.909, 2.582)
O5: at (2.503, 0.460, 1.771)
C6: at (1.733, -0.303, 0.899)
C7: at (2.255, -1.569, 0.655)
C8: at (1.573, -2.419, -0.201)
C9: at (0.386, -2.009, -0.799)
C10: at (-0.138, -0.744, -0.539)
C11: at (-1.409, -0.360, -1.164)
C12: at (-2.163, 0.695, -0.839)
C13: at (-3.440, 1.006, -1.529)
Cl14: at (-4.818, 0.910, -0.379)
C15: at (0.554, 0.122, 0.317)
H16: at (3.180, -1.857, 1.129)
H17: at (1.970, -3.403, -0.403)
H18: at (-0.144, -2.677, -1.464)
H19: at (-1.760, -1.025, -1.946)
H20: at (-1.880, 1.363, -0.035)
H21: at (-3.457, 2.019, -1.920)
H22: at (-3.647, 0.303, -2.330)
H23: at (0.168, 1.111, 0.504)

C=CC[C@@](N)(O)C(F)F:

Bonds of each atom but hydrogen, with their lengths:
C1: C2 1.332, H10 1.081, H11 1.082
C2: C1 1.332, C3 1.496, H12 1.083
C3: C2 1.496, C4 1.526, H13 1.090, H14 1.089
C4: C3 1.526, N5 1.438, O6 1.418, C7 1.524
N5: C4 1.438, H15 1.011, H16 1.011
O6: C4 1.418, H17 0.961
C7: C4 1.524, F8 1.369, F9 1.349, H18 1.087
F8: C7 1.369
F9: C7 1.349

Angles: C1–C2–C3 124°, C2–C3–C4 112°, C3–C4–N5 110°, C3–C4–O6 106°, C3–C4–C7 110°, N5–C4–O6 115°, N5–C4–C7 106°, O6–C4–C7 109°, C4–C7–F8 108°, C4–C7–F9 111°, F8–C7–F9 107°

C1: at (-1.759, -0.303, -2.144)
C2: at (-0.746, 0.375, -1.606)
C3: at (-0.640, 0.699, -0.149)
C4: at (0.560, 0.011, 0.495)
N5: at (0.403, -1.417, 0.422)
O6: at (1.712, 0.526, -0.151)
C7: at (0.624, 0.349, 1.980)
F8: at (1.766, -0.200, 2.497)
F9: at (0.706, 1.681, 2.179)
H10: at (-1.796, -0.510, -3.204)
H11: at (-2.582, -0.658, -1.538)
H12: at (0.067, 0.718, -2.234)
H13: at (-0.510, 1.773, -0.015)
H14: at (-1.544, 0.386, 0.372)
H15: at (1.219, -1.894, 0.780)
H16: at (0.256, -1.700, -0.537)
H17: at (2.487, 0.209, 0.320)
H18: at (-0.224, -0.046, 2.534)

C#CC/C=C/C=C\C=C/N:

Bonds of each atom but hydrogen, with their lengths:
C1: C2 1.205, H11 1.063
C2: C1 1.205, C3 1.460
C3: C2 1.460, C4 1.503, H12 1.094, H13 1.093
C4: C3 1.503, C5 1.340, H14 1.085
C5: C4 1.340, C6 1.447, H15 1.084
C6: C5 1.447, C7 1.353, H16 1.084
C7: C6 1.353, C8 1.445, H17 1.084
C8: C7 1.445, C9 1.348, H18 1.079
C9: C8 1.348, N10 1.388, H19 1.081
N10: C9 1.388, H20 1.006, H21 1.004

Angles: C1–C2–C3 179°, C2–C3–C4 115°, C3–C4–C5 125°, C4–C5–C6 123°, C5–C6–C7 126°, C6–C7–C8 126°, C7–C8–C9 124°, C8–C9–N10 126°

C4=C5 E: C3 and C6 on opposite sides
C6=C7 Z: C5 and C8 on the same side
C8=C9 Z: C7 and N10 on the same side

C1: at (3.701, -0.900, -0.885)
C2: at (3.353, 0.253, -0.927)
C3: at (2.919, 1.646, -0.971)
C4: at (1.471, 1.859, -0.629)
C5: at (0.598, 0.895, -0.305)
C6: at (-0.785, 1.165, 0.025)
C7: at (-1.711, 0.237, 0.358)
C8: at (-1.508, -1.192, 0.419)
C9: at (-2.439, -2.075, 0.831)
N10: at (-3.736, -1.780, 1.229)
H11: at (4.013, -1.915, -0.847)
H12: at (3.119, 2.047, -1.969)
H13: at (3.540, 2.231, -0.288)
H14: at (1.137, 2.891, -0.654)
H15: at (0.949, -0.130, -0.282)
H16: at (-1.090, 2.205, 0.005)
H17: at (-2.706, 0.606, 0.580)
H18: at (-0.559, -1.600, 0.106)
H19: at (-2.214, -3.132, 0.815)
H20: at (-3.892, -0.843, 1.559)
H21: at (-4.160, -2.465, 1.829)

OCCNC(=S)NOC(F)(F)F:

Bonds of each atom but hydrogen, with their lengths:
O1: C2 1.422, H13 0.957
C2: O1 1.422, C3 1.509, H14 1.092, H15 1.091
C3: C2 1.509, N4 1.448, H16 1.087, H17 1.091
N4: C3 1.448, C5 1.327, H18 1.009
C5: N4 1.327, S6 1.653, N7 1.402
S6: C5 1.653
N7: C5 1.402, O8 1.430, H19 1.011
O8: N7 1.430, C9 1.366
C9: O8 1.366, F10 1.327, F11 1.323, F12 1.319
F10: C9 1.327
F11: C9 1.323
F12: C9 1.319

Angles: O1–C2–C3 107°, C2–C3–N4 109°, C3–N4–C5 124°, N4–C5–S6 127°, N4–C5–N7 116°, S6–C5–N7 117°, C5–N7–O8 113°, N7–O8–C9 109°, O8–C9–F10 112°, O8–C9–F11 112°, O8–C9–F12 106°, F10–C9–F11 108°, F10–C9–F12 109°, F11–C9–F12 109°

O1: at (2.117, -0.717, -1.387)
C2: at (1.279, 0.099, -2.196)
C3: at (-0.143, -0.313, -1.905)
N4: at (-0.382, -0.195, -0.482)
C5: at (-1.574, 0.053, 0.047)
S6: at (-2.993, 0.311, -0.761)
N7: at (-1.601, 0.177, 1.443)
O8: at (-0.554, -0.542, 2.099)
C9: at (0.117, 0.315, 2.925)
F10: at (0.684, 1.311, 2.257)
F11: at (-0.670, 0.838, 3.851)
F12: at (1.058, -0.401, 3.509)
H13: at (3.023, -0.423, -1.480)
H14: at (1.487, -0.051, -3.257)
H15: at (1.415, 1.154, -1.952)
H16: at (-0.850, 0.327, -2.427)
H17: at (-0.312, -1.342, -2.227)
H18: at (0.380, -0.451, 0.128)
H19: at (-2.481, -0.152, 1.816)

C=C[C@@H](CC#N)C[C@@H](C=C)[C@@H]1CO1:

Bonds of each atom but hydrogen, with their lengths:
C1: C2 1.332, H14 1.082, H15 1.080
C2: C1 1.332, C3 1.498, H16 1.088
C3: C2 1.498, C4 1.539, C7 1.529, H17 1.092
C4: C3 1.539, C5 1.461, H18 1.091, H19 1.091
C5: C4 1.461, N6 1.157
N6: C5 1.157
C7: C3 1.529, C8 1.531, H20 1.093, H21 1.095
C8: C7 1.531, C9 1.500, C11 1.507, H22 1.092
C9: C8 1.500, C10 1.332, H23 1.086
C10: C9 1.332, H24 1.080, H25 1.082
C11: C8 1.507, C12 1.460, O13 1.428, H26 1.087
C12: C11 1.460, O13 1.434, H27 1.083, H28 1.081
O13: C11 1.428, C12 1.434

Angles: C1–C2–C3 124°, C2–C3–C4 110°, C2–C3–C7 111°, C4–C3–C7 109°, C3–C4–C5 112°, C4–C5–N6 179°, C3–C7–C8 113°, C7–C8–C9 112°, C7–C8–C11 109°, C9–C8–C11 110°, C8–C9–C10 124°, C8–C11–C12 122°, C8–C11–O13 116°, C12–C11–O13 60°, C11–C12–O13 59°, C11–O13–C12 61°

C3 [C@@H]: H17, C4, C7 clockwise seen from C2
C8 [C@@H]: H22, C9, C11 clockwise seen from C7

C1: at (-0.859, -0.948, 2.497)
C2: at (-0.992, 0.108, 1.696)
C3: at (-1.398, 0.033, 0.256)
C4: at (-2.784, 0.670, 0.055)
C5: at (-3.833, -0.050, 0.774)
N6: at (-4.651, -0.639, 1.341)
C7: at (-0.391, 0.749, -0.644)
C8: at (1.015, 0.145, -0.586)
C9: at (1.039, -1.256, -1.122)
C10: at (1.398, -2.326, -0.414)
C11: at (1.963, 1.018, -1.367)
C12: at (3.312, 1.302, -0.887)
O13: at (2.269, 2.280, -0.772)
H14: at (-1.036, -1.951, 2.133)
H15: at (-0.580, -0.835, 3.534)
H16: at (-0.812, 1.106, 2.089)
H17: at (-1.459, -1.017, -0.037)
H18: at (-3.042, 0.681, -1.005)
H19: at (-2.774, 1.705, 0.400)
H20: at (-0.327, 1.801, -0.354)
H21: at (-0.749, 0.723, -1.679)
H22: at (1.351, 0.135, 0.453)
H23: at (0.736, -1.379, -2.158)
H24: at (1.399, -3.314, -0.850)
H25: at (1.694, -2.235, 0.623)
H26: at (1.782, 1.072, -2.437)
H27: at (3.631, 0.868, 0.052)
H28: at (4.094, 1.554, -1.589)

O=C=C(Cc1ccc(Cl)cc1)c1ccccc1:

Bonds of each atom but hydrogen, with their lengths:
O1: C2 1.164
C2: O1 1.164, C3 1.321
C3: C2 1.321, C4 1.510, C12 1.472
C4: C3 1.510, C5 1.514, H18 1.091, H19 1.093
C5: C4 1.514, C6 1.393, C11 1.393
C6: C5 1.393, C7 1.389, H20 1.083
C7: C6 1.389, C8 1.388, H21 1.080
C8: C7 1.388, Cl9 1.732, C10 1.388
Cl9: C8 1.732
C10: C8 1.388, C11 1.390, H22 1.081
C11: C5 1.393, C10 1.390, H23 1.081
C12: C3 1.472, C13 1.401, C17 1.397
C13: C12 1.401, C14 1.386, H24 1.084
C14: C13 1.386, C15 1.393, H25 1.081
C15: C14 1.393, C16 1.388, H26 1.080
C16: C15 1.388, C17 1.392, H27 1.081
C17: C12 1.397, C16 1.392, H28 1.081

Angles: O1–C2–C3 180°, C2–C3–C4 117°, C2–C3–C12 120°, C4–C3–C12 123°, C3–C4–C5 114°, C4–C5–C6 120°, C4–C5–C11 122°, C6–C5–C11 119°, C5–C6–C7 121°, C6–C7–C8 119°, C7–C8–Cl9 120°, C7–C8–C10 121°, Cl9–C8–C10 119°, C8–C10–C11 119°, C5–C11–C10 121°, C3–C12–C13 121°, C3–C12–C17 120°, C13–C12–C17 118°, C12–C13–C14 121°, C13–C14–C15 120°, C14–C15–C16 119°, C15–C16–C17 121°, C12–C17–C16 121°

O1: at (3.440, 1.765, 1.358)
C2: at (2.641, 1.119, 0.811)
C3: at (1.738, 0.378, 0.194)
C4: at (1.452, -0.991, 0.764)
C5: at (0.049, -1.163, 1.307)
C6: at (-0.550, -2.421, 1.286)
C7: at (-1.825, -2.620, 1.799)
C8: at (-2.510, -1.539, 2.337)
Cl9: at (-4.106, -1.768, 2.970)
C10: at (-1.937, -0.275, 2.369)
C11: at (-0.659, -0.095, 1.853)
C12: at (1.067, 0.894, -1.010)
C13: at (1.336, 2.177, -1.505)
C14: at (0.702, 2.646, -2.645)
C15: at (-0.219, 1.847, -3.318)
C16: at (-0.494, 0.575, -2.834)
C17: at (0.140, 0.100, -1.690)
H18: at (2.169, -1.203, 1.559)
H19: at (1.627, -1.742, -0.010)
H20: at (-0.016, -3.260, 0.857)
H21: at (-2.289, -3.595, 1.778)
H22: at (-2.489, 0.555, 2.787)
H23: at (-0.216, 0.891, 1.862)
H24: at (2.048, 2.815, -0.995)
H25: at (0.925, 3.639, -3.009)
H26: at (-0.715, 2.214, -4.205)
H27: at (-1.209, -0.056, -3.343)
H28: at (-0.100, -0.889, -1.326)

C=CO[C@@H](/C=C/[S@](C)=O)c1ccco1:

Bonds of each atom but hydrogen, with their lengths:
C1: C2 1.332, H15 1.079, H16 1.078
C2: C1 1.332, O3 1.361, H17 1.080
O3: C2 1.361, C4 1.417
C4: O3 1.417, C5 1.500, C10 1.498, H18 1.096
C5: C4 1.500, C6 1.328, H19 1.085
C6: C5 1.328, S7 1.773, H20 1.081
S7: C6 1.773, C8 1.799, O9 1.480
C8: S7 1.799, H21 1.087, H22 1.088, H23 1.087
O9: S7 1.480
C10: C4 1.498, C11 1.355, O14 1.362
C11: C10 1.355, C12 1.432, H24 1.075
C12: C11 1.432, C13 1.354, H25 1.075
C13: C12 1.354, O14 1.361, H26 1.073
O14: C10 1.362, C13 1.361

Angles: C1–C2–O3 128°, C2–O3–C4 117°, O3–C4–C5 108°, O3–C4–C10 112°, C5–C4–C10 111°, C4–C5–C6 124°, C5–C6–S7 119°, C6–S7–C8 96°, C6–S7–O9 107°, C8–S7–O9 107°, C4–C10–C11 133°, C4–C10–O14 116°, C11–C10–O14 111°, C10–C11–C12 106°, C11–C12–C13 106°, C12–C13–O14 111°, C10–O14–C13 107°

C4 [C@@H]: H18, C5, C10 clockwise seen from O3
C5=C6 E: C4 and S7 on opposite sides

C1: at (-0.434, 3.255, -0.429)
C2: at (0.540, 2.628, 0.228)
O3: at (0.756, 1.289, 0.336)
C4: at (-0.136, 0.443, -0.369)
C5: at (0.455, -0.935, -0.403)
C6: at (1.611, -1.271, 0.158)
S7: at (2.120, -2.969, 0.106)
C8: at (3.620, -2.679, -0.844)
O9: at (1.181, -3.687, -0.785)
C10: at (-1.494, 0.420, 0.263)
C11: at (-1.919, 0.285, 1.542)
C12: at (-3.349, 0.333, 1.490)
C13: at (-3.675, 0.485, 0.185)
O14: at (-2.553, 0.542, -0.584)
H15: at (-0.436, 4.334, -0.416)
H16: at (-1.225, 2.752, -0.961)
H17: at (1.303, 3.166, 0.771)
H18: at (-0.254, 0.804, -1.397)
H19: at (-0.122, -1.699, -0.913)
H20: at (2.237, -0.584, 0.710)
H21: at (3.340, -2.238, -1.797)
H22: at (4.281, -2.021, -0.283)
H23: at (4.092, -3.647, -0.991)
H24: at (-1.293, 0.170, 2.408)
H25: at (-4.037, 0.263, 2.313)
H26: at (-4.607, 0.562, -0.341)